Reaction thermochemistry (computed, gas phase, 298.15 K, ±0.03 eV)

| reaction | heat of reaction (eV) | Gibbs energy of reaction (eV) |
| --- | --- | --- |
| NC(=O)CC(=O)C(O)c1ccncc1 + methanol, CO → COC(O)(CC(N)=O)C(O)c1ccncc1 | -0.543 | 0.045 |
| NC(=O)CC(=O)C(O)c1ccncc1 + water, O → NC(=O)CC(O)(O)C(O)c1ccncc1 | -0.395 | 0.111 |
| NC(=O)CC(=O)C(O)c1ccncc1 + nitric acid, O[N+](=O)[O-] → NC(=O)CC(=O)C(O)c1ccnc([N+](=O)[O-])c1 + water, O | -1.208 | -1.159 |
| NC(=O)CC(=O)C(O)c1ccncc1 + methylamine, CN → CN=C(CC(N)=O)C(O)c1ccncc1 + water, O | -0.062 | -0.029 |
| NC(=O)CC(=O)C(O)c1ccncc1 + chlorine, ClCl → NC(=O)C(Cl)C(=O)C(O)c1ccncc1 + hydrogen chloride, Cl | -1.096 | -1.049 |
| NC(=O)CC(=O)C(O)c1ccncc1 + chlorine, ClCl → NC(=O)CC(=O)C(O)c1ccnc(Cl)c1 + hydrogen chloride, Cl | -1.334 | -1.303 |
| NC(=O)CC(=O)C(O)c1ccncc1 → NC(=O)CC(=O)C(=O)c1ccncc1 + hydrogen, [H][H] | 0.914 | 0.491 |
| NC(=O)CC(=O)C(O)c1ccncc1 + chlorine, ClCl → NC(=O)CC(=O)C(O)(Cl)c1ccncc1 + hydrogen chloride, Cl | -1.303 | -1.275 |
| N#CCC=CC=CN + hydrogen bromide, Br → N#CCC=CCC(N)Br | -0.551 | -0.072 |
| N#CCC=CC=CN + 1,3-butadiene, C=CC=C → N#CCC=CC1CC=CCC1N | -1.393 | -0.751 |
| N#CCC=CC=CN + methane, C → C=CN + CC=CCC#N | 0.376 | 0.292 |
| N#CCC=CC=CN + hydrogen, [H][H] → N#CCCCC=CN | -1.079 | -0.692 |
| N#CCC=CC=CN + ethylene, C=C → N#CCC1C=CC(N)CC1 | -1.524 | -0.902 |
| N#CCC=CC=CN + water, O → N#CCC=CC(O)CN | -0.091 | 0.417 |
| N#CCC=CC=CN + methane, C → hydrogen cyanide, C#N + CCC=CC=CN | 0.441 | 0.417 |
| N#CCC=CC=CN + hydrogen, [H][H] → N#CCC=CCCN | -0.836 | -0.461 |
| COc1ccc2cc(F)oc2c1 + nitric acid, O[N+](=O)[O-] → COc1cc2oc(F)cc2cc1[N+](=O)[O-] + water, O | -1.053 | -0.999 |
| COc1ccc2cc(F)oc2c1 + chlorine, ClCl → COc1ccc2c(Cl)c(F)oc2c1 + hydrogen chloride, Cl | -1.068 | -1.053 |
| COc1ccc2cc(F)oc2c1 + chlorine, ClCl → Fc1cc2ccc(OCCl)cc2o1 + hydrogen chloride, Cl | -1.301 | -1.272 |
| COc1ccc2cc(F)oc2c1 + chlorine, ClCl → COc1ccc2cc(F)oc2c1Cl + hydrogen chloride, Cl | -1.087 | -1.067 |
| COc1ccc2cc(F)oc2c1 + nitric acid, O[N+](=O)[O-] → COc1ccc2cc(F)oc2c1[N+](=O)[O-] + water, O | -0.856 | -0.818 |
| COC(=O)c1nccc(C(F)F)n1 + chlorine, ClCl → COC(=O)c1ncc(Cl)c(C(F)F)n1 + hydrogen chloride, Cl | -1.083 | -1.054 |
| COC(=O)c1nccc(C(F)F)n1 + chlorine, ClCl → COC(=O)c1nccc(C(F)(F)Cl)n1 + hydrogen chloride, Cl | -1.189 | -1.142 |
| COC(=O)c1nccc(C(F)F)n1 + nitric acid, O[N+](=O)[O-] → COC(=O)c1ncc([N+](=O)[O-])c(C(F)F)n1 + water, O | -0.813 | -0.741 |
| COC(=O)c1nccc(C(F)F)n1 + water, O → methanol, CO + O=C(O)c1nccc(C(F)F)n1 | 0.146 | 0.101 |
| COC(=O)c1nccc(C(F)F)n1 + nitric acid, O[N+](=O)[O-] → COC(=O)c1nc(C(F)F)cc([N+](=O)[O-])n1 + water, O | -1.060 | -1.002 |
| COC(=O)c1nccc(C(F)F)n1 + methane, C → COC(=O)c1nccc(C)n1 + FCF | 0.106 | 0.006 |
| COC(=O)c1nccc(C(F)F)n1 + methane, C → methyl formate, COC=O + Cc1nccc(C(F)F)n1 | -0.014 | -0.136 |
| COC(=O)c1nccc(C(F)F)n1 + chlorine, ClCl → O=C(OCCl)c1nccc(C(F)F)n1 + hydrogen chloride, Cl | -1.198 | -1.160 |
| OCCCCCF + chlorine, ClCl → OC(Cl)CCCCF + hydrogen chloride, Cl | -1.502 | -1.460 |
| OCCCCCF + methane, C → CCCCF + ethanol, CCO | 0.099 | 0.016 |
| OCCCCCF + methane, C → 1-butanol, CCCCO + CCF | 0.099 | 0.015 |
| OCCCCCF + chlorine, ClCl → OCC(Cl)CCCF + hydrogen chloride, Cl | -1.431 | -1.383 |
| OCCCCCF → C=CCCCF + water, O | 0.339 | -0.133 |
| OCCCCCF → O=CCCCCF + hydrogen, [H][H] | 0.682 | 0.320 |
| CC(C)(C)c1nc(Br)co1 + methane, C → isobutane, CC(C)C + Cc1nc(Br)co1 | 0.195 | 0.097 |
| CC(C)(C)c1nc(Br)co1 + nitric acid, O[N+](=O)[O-] → CC(C)(C)c1nc(Br)c([N+](=O)[O-])o1 + water, O | -0.929 | -0.869 |
| CC(C)(C)c1nc(Br)co1 + chlorine, ClCl → CC(C)(CCl)c1nc(Br)co1 + hydrogen chloride, Cl | -1.197 | -1.174 |
| CC(C)(C)c1nc(Br)co1 + chlorine, ClCl → CC(C)(C)c1nc(Br)c(Cl)o1 + hydrogen chloride, Cl | -1.094 | -1.072 |
| CC(C)(C)c1nc(Br)co1 + methane, C → ethane, CC + CC(C)c1nc(Br)co1 | 0.232 | 0.171 |
| CC(C)(C)c1nc(Br)co1 + hydrogen chloride, Cl → CC(C)(C)c1nc(Cl)co1 + hydrogen bromide, Br | 0.042 | 0.041 |
| C=CC(OC=CCF)c1ccccc1 + chlorine, ClCl → C=CC(OC=CCF)c1cccc(Cl)c1 + hydrogen chloride, Cl | -1.241 | -1.203 |
| C=CC(OC=CCF)c1ccccc1 + water, O → C=CC(OCC(O)CF)c1ccccc1 | -0.341 | 0.157 |
| C=CC(OC=CCF)c1ccccc1 + methane, C → C=CC(OC=CC)c1ccccc1 + fluoromethane, CF | 0.238 | 0.187 |
| C=CC(OC=CCF)c1ccccc1 + chlorine, ClCl → C=CC(OC=CC(F)Cl)c1ccccc1 + hydrogen chloride, Cl | -1.351 | -1.302 |
| C=CC(OC=CCF)c1ccccc1 + 1,3-butadiene, C=CC=C → FCC=COC(c1ccccc1)C1CC=CCC1 | -1.832 | -1.175 |
| C=CC(OC=CCF)c1ccccc1 + bromine, BrBr → C=CC(OC(Br)C(Br)CF)c1ccccc1 | -1.275 | -0.747 |
| C=CC(OC=CCF)c1ccccc1 + 1,3-butadiene, C=CC=C → C=CC(OC1CC=CCC1CF)c1ccccc1 | -1.715 | -1.039 |
| C=CC(OC=CCF)c1ccccc1 + chlorine, ClCl → C=CC(OC=CCF)c1ccc(Cl)cc1 + hydrogen chloride, Cl | -1.286 | -1.254 |
| FC(F)(F)OC1CSCS1 + hydrogen peroxide, OO → O=S1CSCC1OC(F)(F)F + water, O | -2.156 | -2.087 |
| FC(F)(F)OC1CSCS1 + hydrogen peroxide, OO → O=S1CSC(OC(F)(F)F)C1 + water, O | -2.147 | -2.078 |
| FC(F)(F)OC1CSCS1 + chlorine, ClCl → FC(F)(F)OC1CSC(Cl)S1 + hydrogen chloride, Cl | -1.196 | -1.153 |
| FC(F)(F)OC1CSCS1 + chlorine, ClCl → FC(F)(F)OC1SCSC1Cl + hydrogen chloride, Cl | -1.212 | -1.173 |
| CC(=O)OC(O)(O)CCF + methane, C → CCC(O)(O)OC(C)=O + fluoromethane, CF | 0.221 | 0.148 |
| CC(=O)OC(O)(O)CCF + methane, C → CC(=O)OC(O)O + CCCF | 0.341 | 0.204 |
| CC(=O)OC(O)(O)CCF + water, O → acetic acid, CC(=O)O + OC(O)(O)CCF | 0.007 | -0.086 |
| CC(=O)OC(O)(O)CCF → CC(=O)OC(O)=CCF + water, O | 1.044 | 0.497 |
| CC(=O)OC(O)(O)CCF + chlorine, ClCl → O=C(CCl)OC(O)(O)CCF + hydrogen chloride, Cl | -0.994 | -0.957 |
| CC(=O)OC(O)(O)CCF + chlorine, ClCl → CC(=O)OC(O)(O)C(Cl)CF + hydrogen chloride, Cl | -1.096 | -1.083 |
| CC(C)(CO)[N+](=O)[O-] + methane, C → ethane, CC + CC(CO)[N+](=O)[O-] | 0.279 | 0.219 |
| CC(C)(CO)[N+](=O)[O-] → CC(C)(C=O)[N+](=O)[O-] + hydrogen, [H][H] | 0.963 | 0.554 |
| CC(C)(CO)[N+](=O)[O-] + 3 hydrogen, [H][H] → CC(C)(N)CO + 2 water, O | -4.498 | -4.353 |
| CC(C)(CO)[N+](=O)[O-] + chlorine, ClCl → CC(CO)(CCl)[N+](=O)[O-] + hydrogen chloride, Cl | -1.111 | -1.086 |
| CC(C)(CO)[N+](=O)[O-] + chlorine, ClCl → CC(C)(C(O)Cl)[N+](=O)[O-] + hydrogen chloride, Cl | -1.360 | -1.320 |
| CC(=O)NCC(=O)OCc1cccs1 + chlorine, ClCl → CC(=O)NC(Cl)C(=O)OCc1cccs1 + hydrogen chloride, Cl | -1.175 | -1.136 |
| CC(=O)NCC(=O)OCc1cccs1 + methane, C → CC(=O)OCc1cccs1 + N-methylacetamide, CNC(C)=O | 0.175 | 0.006 |
| CC(=O)NCC(=O)OCc1cccs1 + nitric acid, O[N+](=O)[O-] → CC(=O)NCC(=O)OCc1cc([N+](=O)[O-])cs1 + water, O | -1.220 | -1.146 |
| CC(=O)NCC(=O)OCc1cccs1 + water, O → acetic acid, CC(=O)O + NCC(=O)OCc1cccs1 | 0.267 | 0.175 |
| CC(=O)NCC(=O)OCc1cccs1 + chlorine, ClCl → CC(=O)NCC(=O)OCc1sccc1Cl + hydrogen chloride, Cl | -1.216 | -1.179 |
| CC(=O)NCC(=O)OCc1cccs1 + methane, C → ethane, CC + O=CNCC(=O)OCc1cccs1 | 0.387 | 0.372 |
| CC(=O)NCC(=O)OCc1cccs1 + water, O → CC(=O)NCC(=O)O + 2-hydroxymethylthiophene, OCc1cccs1 | 0.187 | 0.078 |
| CC(=O)NCC(=O)OCc1cccs1 + chlorine, ClCl → CC(=O)NCC(=O)OC(Cl)c1cccs1 + hydrogen chloride, Cl | -1.160 | -1.144 |
| O=C(CCO)c1cccc(-c2ccccc2)c1 + hydroxylamine, NO → OCCC(=NO)c1cccc(-c2ccccc2)c1 + water, O | -0.345 | -0.275 |
| O=C(CCO)c1cccc(-c2ccccc2)c1 + methane, C → CCC(=O)c1cccc(-c2ccccc2)c1 + methanol, CO | 0.330 | 0.215 |
| O=C(CCO)c1cccc(-c2ccccc2)c1 + methylamine, CN → CN=C(CCO)c1cccc(-c2ccccc2)c1 + water, O | 0.002 | 0.068 |
| O=C(CCO)c1cccc(-c2ccccc2)c1 → O=CCC(=O)c1cccc(-c2ccccc2)c1 + hydrogen, [H][H] | 0.885 | 0.490 |
| O=C(CCO)c1cccc(-c2ccccc2)c1 + water, O → OCCC(O)(O)c1cccc(-c2ccccc2)c1 | -0.151 | 0.365 |
| O=C(CCO)c1cccc(-c2ccccc2)c1 + hydrogen, [H][H] → OCCC(O)c1cccc(-c2ccccc2)c1 | -0.513 | -0.135 |
| O=C(CCO)c1cccc(-c2ccccc2)c1 → C=CC(=O)c1cccc(-c2ccccc2)c1 + water, O | 0.499 | -0.009 |
| O=C(CCO)c1cccc(-c2ccccc2)c1 + chlorine, ClCl → O=C(c1cccc(-c2ccccc2)c1)C(Cl)CO + hydrogen chloride, Cl | -1.173 | -1.133 |